# Conformers (calculated, gas phase, atoms numbered as in the SMILES, hydrogens last, ±0.4 kJ/mol)

## C=Cc1ncnnc1COc1cnco1

{"conformer": "1", "shape": "C1-C2-C3-N4 -6°; N7-C8-C9-O10 -121°; C8-C9-O10-C11 72°; C9-O10-C11-C12 0°", "energy_above_the_lowest_kj_per_mol": 0.00}
{"conformer": "2", "shape": "C1-C2-C3-N4 4°; N7-C8-C9-O10 116°; C8-C9-O10-C11 180°; C9-O10-C11-C12 2°", "energy_above_the_lowest_kj_per_mol": 3.53}
{"conformer": "3", "shape": "C1-C2-C3-N4 1°; N7-C8-C9-O10 -121°; C8-C9-O10-C11 57°; C9-O10-C11-C12 -121°", "energy_above_the_lowest_kj_per_mol": 4.00}
{"conformer": "4", "shape": "C1-C2-C3-N4 3°; N7-C8-C9-O10 114°; C8-C9-O10-C11 178°; C9-O10-C11-C12 123°", "energy_above_the_lowest_kj_per_mol": 7.06}
{"conformer": "5", "shape": "C1-C2-C3-N4 -153°; N7-C8-C9-O10 99°; C8-C9-O10-C11 178°; C9-O10-C11-C12 -1°", "energy_above_the_lowest_kj_per_mol": 10.40}

## C=Cc1ncsc1C(=O)N[C@@H]1C[C@@H]1OCN(C)CC

{"conformer": "1", "shape": "C1-C2-C3-N4 -8°; S6-C7-C8-O9 -28°; C7-C8-N10-C11 -179°; C8-N10-C11-C12 -109°; C12-C13-O14-C15 84°", "energy_above_the_lowest_kj_per_mol": 0.00}
{"conformer": "2", "shape": "C1-C2-C3-N4 -11°; S6-C7-C8-O9 -27°; C7-C8-N10-C11 178°; C8-N10-C11-C12 -94°; C12-C13-O14-C15 80°", "energy_above_the_lowest_kj_per_mol": 4.00}
{"conformer": "3", "shape": "C1-C2-C3-N4 0°; S6-C7-C8-O9 -178°; C7-C8-N10-C11 179°; C8-N10-C11-C12 -111°; C12-C13-O14-C15 174°", "energy_above_the_lowest_kj_per_mol": 7.29}
{"conformer": "4", "shape": "C1-C2-C3-N4 -2°; S6-C7-C8-O9 -151°; C7-C8-N10-C11 20°; C8-N10-C11-C12 119°; C12-C13-O14-C15 84°", "energy_above_the_lowest_kj_per_mol": 7.99}
{"conformer": "5", "shape": "C1-C2-C3-N4 12°; S6-C7-C8-O9 25°; C7-C8-N10-C11 180°; C8-N10-C11-C12 156°; C12-C13-O14-C15 -166°", "energy_above_the_lowest_kj_per_mol": 8.46}

## C=Cc1ncsc1C(=O)N[C@@H]1C[C@H]1OCN(C)CC

{"conformer": "1", "shape": "C1-C2-C3-N4 1°; S6-C7-C8-O9 161°; C7-C8-N10-C11 178°; C8-N10-C11-C12 144°; C12-C13-O14-C15 154°", "energy_above_the_lowest_kj_per_mol": 0.00}
{"conformer": "2", "shape": "C1-C2-C3-N4 12°; S6-C7-C8-O9 25°; C7-C8-N10-C11 176°; C8-N10-C11-C12 151°; C12-C13-O14-C15 154°", "energy_above_the_lowest_kj_per_mol": 4.43}
{"conformer": "3", "shape": "C1-C2-C3-N4 -12°; S6-C7-C8-O9 -31°; C7-C8-N10-C11 177°; C8-N10-C11-C12 134°; C12-C13-O14-C15 145°", "energy_above_the_lowest_kj_per_mol": 5.56}
{"conformer": "4", "shape": "C1-C2-C3-N4 0°; S6-C7-C8-O9 -161°; C7-C8-N10-C11 -179°; C8-N10-C11-C12 -72°; C12-C13-O14-C15 145°", "energy_above_the_lowest_kj_per_mol": 7.51}
{"conformer": "5", "shape": "C1-C2-C3-N4 11°; S6-C7-C8-O9 27°; C7-C8-N10-C11 175°; C8-N10-C11-C12 150°; C12-C13-O14-C15 154°", "energy_above_the_lowest_kj_per_mol": 16.72}